Vibrations, computed (gas phase, harmonic):

C=C[C@@H](C)OC/C=C/c1ccc([N+](=O)[O-])cc1, C13H15NO3:

Vibrational wavenumbers, cm⁻¹: 12, 21, 44, 50, 56, 80, 114, 134, 159, 206, 212, 233, 252, 314, 325, 332, 360, 417, 422, 444, 497, 521, 535, 590, 641, 691, 694, 719, 751, 809, 836, 846, 861, 877, 883, 938, 950, 981, 983, 995, 1001, 1005, 1022, 1033, 1041, 1108, 1122, 1135, 1162, 1177, 1201, 1210, 1231, 1269, 1301, 1311, 1324, 1343, 1345, 1351, 1360, 1385, 1410, 1432, 1444, 1463, 1494, 1504, 1510, 1535, 1580, 1646, 1650, 1693, 1712, 2966, 2989, 3005, 3047, 3129, 3138, 3139, 3151, 3162, 3184, 3191, 3198, 3235, 3235, 3235
Zero-point energy: 162.0 kcal/mol
Entropy at 298.15 K (vibrations below 60 cm^-1 counted as 60): 554.9 J/(mol K)
Rotational constants (GHz): 1.740, 0.132, 0.126

CO[C@@H](C)CCF, C5H11FO:

Vibrational wavenumbers, cm⁻¹: 54, 72, 136, 187, 215, 250, 300, 348, 439, 490, 548, 786, 861, 905, 976, 1004, 1079, 1134, 1135, 1143, 1182, 1190, 1223, 1271, 1292, 1348, 1391, 1413, 1421, 1429, 1464, 1480, 1494, 1504, 1511, 1520, 1520, 3002, 3006, 3042, 3045, 3063, 3072, 3097, 3121, 3127, 3134, 3138
Zero-point energy: 99.4 kcal/mol
Entropy at 298.15 K (vibrations below 60 cm^-1 counted as 60): 382.2 J/(mol K)
Rotational constants (GHz): 3.640, 1.669, 1.353

C#C[C@@]12C[C@@H](N(C)COCC)C[C@H]1[C@@H](NC)C[C@@H]2O, C15H26N2O2:

Vibrational wavenumbers, cm⁻¹: 33, 45, 75, 85, 98, 107, 128, 135, 144, 155, 173, 179, 187, 227, 237, 258, 260, 276, 298, 306, 320, 338, 364, 394, 429, 440, 469, 498, 518, 527, 567, 602, 624, 633, 644, 700, 721, 756, 784, 823, 833, 857, 882, 901, 914, 939, 947, 1000, 1019, 1021, 1024, 1037, 1057, 1076, 1082, 1096, 1120, 1133, 1144, 1154, 1156, 1164, 1172, 1179, 1186, 1188, 1211, 1224, 1231, 1237, 1258, 1278, 1287, 1299, 1306, 1310, 1324, 1336, 1349, 1355, 1373, 1379, 1389, 1410, 1413, 1416, 1428, 1449, 1459, 1468, 1478, 1485, 1492, 1493, 1496, 1501, 1508, 1509, 1520, 1523, 1530, 1532, 2151, 2975, 2988, 2993, 3000, 3006, 3017, 3041, 3046, 3050, 3053, 3057, 3059, 3064, 3070, 3076, 3078, 3115, 3116, 3116, 3126, 3131, 3131, 3146, 3454, 3533, 3838
Zero-point energy: 250.9 kcal/mol
Entropy at 298.15 K (vibrations below 60 cm^-1 counted as 60): 604.8 J/(mol K)
Rotational constants (GHz): 0.536, 0.258, 0.252

C#C[C@@]12C[C@@H](N(C)COCC)C[C@H]1[C@@H](NC)C[C@H]2O, C15H26N2O2:

Vibrational wavenumbers, cm⁻¹: 30, 42, 71, 93, 97, 104, 128, 132, 139, 148, 164, 188, 206, 227, 231, 251, 254, 260, 288, 313, 341, 369, 374, 412, 421, 431, 467, 493, 524, 548, 567, 601, 622, 637, 652, 664, 703, 716, 777, 813, 822, 862, 894, 913, 935, 946, 984, 995, 1017, 1020, 1040, 1045, 1059, 1077, 1085, 1107, 1119, 1124, 1135, 1149, 1156, 1162, 1166, 1175, 1181, 1188, 1206, 1226, 1235, 1248, 1274, 1288, 1297, 1299, 1306, 1309, 1316, 1338, 1340, 1363, 1375, 1377, 1390, 1402, 1413, 1423, 1445, 1449, 1458, 1467, 1488, 1492, 1492, 1495, 1498, 1507, 1508, 1511, 1522, 1525, 1530, 1533, 2146, 2974, 2976, 2990, 2998, 3005, 3006, 3035, 3045, 3052, 3057, 3058, 3064, 3067, 3068, 3071, 3077, 3114, 3116, 3119, 3124, 3126, 3130, 3131, 3452, 3529, 3789
Zero-point energy: 250.9 kcal/mol
Entropy at 298.15 K (vibrations below 60 cm^-1 counted as 60): 604.5 J/(mol K)
Rotational constants (GHz): 0.498, 0.289, 0.261

O/N=C/[C@@]12CCSCN[C@@H]1CCN2, C8H15N3OS:

Vibrational wavenumbers, cm⁻¹: 29, 43, 118, 133, 172, 212, 226, 263, 280, 308, 351, 377, 402, 418, 441, 471, 522, 593, 599, 639, 652, 695, 718, 786, 840, 876, 883, 922, 947, 964, 966, 976, 985, 1028, 1069, 1088, 1099, 1132, 1145, 1179, 1192, 1206, 1230, 1235, 1270, 1280, 1293, 1312, 1316, 1333, 1339, 1362, 1375, 1401, 1432, 1449, 1469, 1476, 1489, 1492, 1506, 1527, 1690, 2994, 3014, 3043, 3050, 3067, 3075, 3097, 3100, 3104, 3104, 3106, 3129, 3508, 3545, 3841
Zero-point energy: 150.1 kcal/mol
Entropy at 298.15 K (vibrations below 60 cm^-1 counted as 60): 460.4 J/(mol K)
Rotational constants (GHz): 0.959, 0.558, 0.457

O/N=C\[C@@]12CCSCN[C@@H]1CCN2, C8H15N3OS:

Vibrational wavenumbers, cm⁻¹: 64, 75, 101, 112, 187, 205, 247, 269, 287, 331, 334, 364, 400, 419, 491, 514, 560, 608, 662, 684, 717, 749, 770, 820, 825, 865, 883, 884, 896, 909, 931, 939, 1002, 1027, 1055, 1064, 1086, 1128, 1139, 1174, 1192, 1215, 1218, 1249, 1257, 1271, 1282, 1311, 1323, 1331, 1338, 1361, 1374, 1386, 1400, 1446, 1468, 1483, 1490, 1496, 1520, 1536, 1700, 3024, 3034, 3058, 3061, 3069, 3081, 3084, 3086, 3112, 3119, 3137, 3144, 3537, 3576, 3846
Zero-point energy: 150.7 kcal/mol
Entropy at 298.15 K (vibrations below 60 cm^-1 counted as 60): 456.0 J/(mol K)
Rotational constants (GHz): 1.189, 0.563, 0.450